Computed conformers (isolated molecules, atoms numbered as in the SMILES, hydrogens last, machine-learned potential, ±0.1 kcal/mol)

C=CCCC(=S)OCS(C)(=O)=O

conformer: shape | energy above the lowest (kcal/mol)
1: C1-C2-C3-C4 6°; C2-C3-C4-C5 68°; C3-C4-C5-S6 51°; C4-C5-O7-C8 -180°; C5-O7-C8-S9 -103° | 0.00
2: C1-C2-C3-C4 116°; C2-C3-C4-C5 -61°; C3-C4-C5-S6 -81°; C4-C5-O7-C8 -175°; C5-O7-C8-S9 175° | 0.58
3: C1-C2-C3-C4 115°; C2-C3-C4-C5 177°; C3-C4-C5-S6 99°; C4-C5-O7-C8 174°; C5-O7-C8-S9 -104° | 0.95
4: C1-C2-C3-C4 120°; C2-C3-C4-C5 -59°; C3-C4-C5-S6 119°; C4-C5-O7-C8 178°; C5-O7-C8-S9 105° | 1.02
5: C1-C2-C3-C4 120°; C2-C3-C4-C5 -57°; C3-C4-C5-S6 121°; C4-C5-O7-C8 178°; C5-O7-C8-S9 180° | 1.02

CC#CC/C(=N/Cc1ccc(Cl)cc1)OC

1: C3-C4-C5-N6 110°; C5-N6-C7-C8 -177°; N6-C7-C8-C9 -15°; C4-C5-O15-C16 -11° | 0.00
2: C3-C4-C5-N6 110°; C5-N6-C7-C8 -178°; N6-C7-C8-C9 163°; C4-C5-O15-C16 -10° | 0.02
3: C3-C4-C5-N6 110°; C5-N6-C7-C8 86°; N6-C7-C8-C9 73°; C4-C5-O15-C16 -15° | 0.22
4: C3-C4-C5-N6 112°; C5-N6-C7-C8 -82°; N6-C7-C8-C9 112°; C4-C5-O15-C16 -16° | 0.26
5: C3-C4-C5-N6 -114°; C5-N6-C7-C8 76°; N6-C7-C8-C9 -137°; C4-C5-O15-C16 18° | 0.48

CC#CC/C(=N\Cc1ccc(Cl)cc1)OC

1: C3-C4-C5-N6 -59°; C5-N6-C7-C8 107°; N6-C7-C8-C9 178°; C4-C5-O15-C16 180° | 0.00
2: C3-C4-C5-N6 -77°; C5-N6-C7-C8 -84°; N6-C7-C8-C9 -41°; C4-C5-O15-C16 -179° | 1.30
3: C3-C4-C5-N6 79°; C5-N6-C7-C8 86°; N6-C7-C8-C9 39°; C4-C5-O15-C16 178° | 1.31
4: C3-C4-C5-N6 74°; C5-N6-C7-C8 81°; N6-C7-C8-C9 42°; C4-C5-O15-C16 179° | 1.32
5: C3-C4-C5-N6 67°; C5-N6-C7-C8 165°; N6-C7-C8-C9 -165°; C4-C5-O15-C16 -180° | 1.41

O[C@@H](Cl)/C=C/c1ccncc1

1: H12-O1-C2-Cl3 61°; O1-C2-C4-C5 1°; C4-C5-C6-C7 -167° | 0.00
2: H12-O1-C2-Cl3 58°; O1-C2-C4-C5 130°; C4-C5-C6-C7 -4° | 0.21
3: H12-O1-C2-Cl3 -66°; O1-C2-C4-C5 121°; C4-C5-C6-C7 -18° | 0.75
4: H12-O1-C2-Cl3 -66°; O1-C2-C4-C5 120°; C4-C5-C6-C7 5° | 0.79